**Calculated effects of one substituent (isolated molecules, 298.15 K, ±1.9 kJ/mol)**

Bond dissociation enthalpy:

{"substituent": "2-furyl", "molecule": "C(=Cc1ccco1)=Cc1ccco1", "product": "[C](=C=Cc1ccco1)c1ccco1 + [H]", "bond_dissociation_enthalpy_kj_per_mol": 332}
{"substituent": "dihydroxyboryl", "molecule": "OB(O)C=C=Cc1ccco1", "product": "OB(O)C=C=[C]c1ccco1 + [H]", "bond_dissociation_enthalpy_kj_per_mol": 355}
{"substituent": "H", "molecule": "C=C=Cc1ccco1", "product": "C=C=[C]c1ccco1 + [H]", "bond_dissociation_enthalpy_kj_per_mol": 360}
{"substituent": "isopropyl", "molecule": "CC(C)C=C=Cc1ccco1", "product": "CC(C)C=C=[C]c1ccco1 + [H]", "bond_dissociation_enthalpy_kj_per_mol": 361}
{"substituent": "2-oxopropyl", "molecule": "CC(=O)CC=C=Cc1ccco1", "product": "CC(=O)CC=C=[C]c1ccco1 + [H]", "bond_dissociation_enthalpy_kj_per_mol": 361}
{"substituent": "trifluoromethoxy", "molecule": "FC(F)(F)OC=C=Cc1ccco1", "product": "FC(F)(F)OC=C=[C]c1ccco1 + [H]", "bond_dissociation_enthalpy_kj_per_mol": 362}

{"substituent": "phenyl", "molecule": "CC(=O)OC(F)Cc1ccccc1", "product": "CC(=O)O[CH]F + [CH2]c1ccccc1", "bond_dissociation_enthalpy_kj_per_mol": 349}
{"substituent": "dimethylamino", "molecule": "CC(=O)OC(F)CN(C)C", "product": "CC(=O)O[CH]F + [CH2]N(C)C", "bond_dissociation_enthalpy_kj_per_mol": 358}
{"substituent": "acetamido", "molecule": "CC(=O)NCC(F)OC(C)=O", "product": "[CH2]NC(C)=O + CC(=O)O[CH]F", "bond_dissociation_enthalpy_kj_per_mol": 372}
{"substituent": "dimethylphosphino", "molecule": "CC(=O)OC(F)CP(C)C", "product": "CC(=O)O[CH]F + [CH2]P(C)C", "bond_dissociation_enthalpy_kj_per_mol": 377}
{"substituent": "hydroxymethyl", "molecule": "CC(=O)OC(F)CCO", "product": "CC(=O)O[CH]F + [CH2]CO", "bond_dissociation_enthalpy_kj_per_mol": 400}
{"substituent": "carboxymethyl", "molecule": "CC(=O)OC(F)CCC(=O)O", "product": "CC(=O)O[CH]F + [CH2]CC(=O)O", "bond_dissociation_enthalpy_kj_per_mol": 400}
{"substituent": "H", "molecule": "CC(=O)OC(C)F", "product": "CC(=O)O[CH]F + [CH3]", "bond_dissociation_enthalpy_kj_per_mol": 403}

Hydration of the carbonyl group with O:

{"substituent": "phenoxy", "molecule": "C=CCC(=O)C(O)Oc1ccccc1", "product": "C=CCC(O)(O)C(O)Oc1ccccc1", "reaction_enthalpy_kj_per_mol": -40}
{"substituent": "H", "molecule": "C=CCC(=O)CO", "product": "C=CCC(O)(O)CO", "reaction_enthalpy_kj_per_mol": -31}
{"substituent": "4-methoxyphenyl", "molecule": "C=CCC(=O)C(O)c1ccc(OC)cc1", "product": "C=CCC(O)(O)C(O)c1ccc(OC)cc1", "reaction_enthalpy_kj_per_mol": -31}
{"substituent": "4-chlorophenyl", "molecule": "C=CCC(=O)C(O)c1ccc(Cl)cc1", "product": "C=CCC(O)(O)C(O)c1ccc(Cl)cc1", "reaction_enthalpy_kj_per_mol": -30}
{"substituent": "propargyl", "molecule": "C#CCC(O)C(=O)CC=C", "product": "C#CCC(O)C(O)(O)CC=C", "reaction_enthalpy_kj_per_mol": -29}
{"substituent": "carboxy", "molecule": "C=CCC(=O)C(O)C(=O)O", "product": "C=CCC(O)(O)C(O)C(=O)O", "reaction_enthalpy_kj_per_mol": -27}
{"substituent": "dimethylamino", "molecule": "C=CCC(=O)C(O)N(C)C", "product": "C=CCC(O)(O)C(O)N(C)C", "reaction_enthalpy_kj_per_mol": -26}